Calculated positions (Å) and forces (eV/Å, ±0.009), distorted molecules. Atoms in the order of the SMILES, hydrogens last

CC(=O)CN(C=O)CNC(C)=O

Energy above the relaxed shape: 0.243 eV

Positions:
C1 -1.734 -0.453 2.219
C2 -0.386 -0.175 1.549
O3 0.044 0.953 1.472
C4 0.427 -1.353 1.017
N5 1.423 -0.976 0.045
C6 2.508 -0.255 0.441
O7 3.230 0.356 -0.323
C8 1.052 -0.869 -1.355
N9 0.482 0.408 -1.708
C10 -0.822 0.674 -1.432
C11 -1.244 2.107 -1.589
O12 -1.591 -0.198 -1.055
H13 -1.621 -1.407 2.799
H14 -2.079 0.320 2.752
H15 -2.397 -0.744 1.361
H16 -0.243 -2.092 0.582
H17 0.912 -1.820 1.880
H18 2.689 -0.303 1.524
H19 1.950 -1.015 -1.946
H20 0.322 -1.640 -1.577
H21 1.124 1.177 -1.798
H22 -1.244 2.560 -0.597
H23 -0.575 2.673 -2.232
H24 -2.256 2.139 -1.982

Forces:
C1 1.901 -4.775 -3.108
C2 -0.728 0.583 0.628
O3 0.235 0.023 -0.148
C4 -0.181 -0.083 0.082
N5 -0.073 0.006 0.005
C6 0.061 0.048 0.013
O7 -0.033 -0.031 0.028
C8 -0.037 -0.001 0.002
N9 0.020 -0.027 -0.015
C10 0.014 0.027 0.001
C11 -0.003 0.025 0.009
O12 -0.031 -0.040 0.006
H13 -0.256 0.941 -0.143
H14 -1.200 2.804 1.915
H15 0.289 0.493 0.773
H16 0.005 -0.017 -0.010
H17 -0.009 0.010 -0.009
H18 -0.001 0.000 -0.016
H19 0.014 0.000 -0.007
H20 0.011 0.011 0.007
H21 0.005 0.017 0.002
H22 0.003 -0.011 -0.010
H23 -0.002 -0.003 -0.005
H24 -0.003 -0.001 0.001

N[C@H]1C[C@@H]1/C=C/c1ccc(Cl)cc1

Energy above the relaxed shape: 0.263 eV

Positions:
N1 -4.258 -1.328 -0.610
C2 -3.328 -0.449 0.046
C3 -3.055 -0.820 1.508
C4 -1.987 -1.041 0.401
C5 -0.780 -0.210 0.315
C6 0.416 -0.667 -0.077
C7 1.653 0.114 -0.183
C8 1.786 1.407 0.337
C9 2.971 2.114 0.209
C10 4.050 1.527 -0.443
Cl11 5.535 2.404 -0.596
C12 3.953 0.245 -0.963
C13 2.757 -0.450 -0.826
H14 -5.210 -1.047 -0.421
H15 -4.127 -1.308 -1.611
H16 -3.313 0.598 -0.238
H17 -3.515 -1.603 1.909
H18 -2.818 0.074 2.141
H19 -1.872 -2.082 0.133
H20 -0.899 0.836 0.584
H21 0.499 -1.711 -0.361
H22 0.960 1.869 0.860
H23 3.068 3.110 0.615
H24 4.799 -0.199 -1.465
H25 2.678 -1.450 -1.231

Forces:
N1 0.072 -0.003 -0.173
C2 -0.007 -0.749 0.838
C3 2.942 5.218 -2.360
C4 -0.682 -0.288 0.380
C5 -0.109 0.010 0.213
C6 -0.002 -0.008 0.000
C7 -0.019 0.002 -0.010
C8 -0.005 0.020 -0.001
C9 0.005 -0.003 -0.003
C10 -0.010 -0.031 -0.003
Cl11 -0.001 0.007 -0.004
C12 -0.003 0.028 0.009
C13 0.007 -0.003 -0.003
H14 -0.003 0.015 0.004
H15 -0.025 -0.017 -0.054
H16 -0.051 0.044 0.202
H17 -1.764 -3.036 1.470
H18 -0.413 -1.173 -0.368
H19 0.038 -0.009 -0.144
H20 0.010 0.001 -0.003
H21 0.000 -0.009 0.005
H22 0.010 -0.011 -0.001
H23 -0.001 0.002 0.004
H24 0.006 -0.006 0.001
H25 0.002 -0.003 0.001

[O-]/[O+]=C\B(O)O

Energy above the relaxed shape: 1.031 eV

Positions:
O1 1.860 0.644 -0.992
O2 0.801 1.458 -0.922
C3 -0.255 0.932 -0.215
B4 -0.291 -0.405 0.422
O5 0.630 -1.340 0.301
O6 -1.428 -0.824 0.916
H7 -1.054 1.708 -0.250
H8 1.302 -0.700 -0.291
H9 -1.530 -1.772 1.183

Forces:
O1 0.304 0.028 -0.203
O2 -2.357 -2.157 1.995
C3 1.292 5.398 -2.612
B4 -0.171 -3.177 0.357
O5 4.018 2.161 -2.405
O6 -3.707 -0.799 1.823
H7 0.614 -0.883 0.153
H8 -0.660 -2.169 1.422
H9 0.666 1.599 -0.529

CC#Cc1cccc(P(C)(C)=O)c1

Energy above the relaxed shape: 6.494 eV

Positions:
C1 -2.476 3.624 -2.743
C2 -1.963 2.748 -1.642
C3 -1.411 1.929 -0.560
C4 -1.020 1.087 0.366
C5 -1.606 1.183 1.761
C6 -1.056 0.210 2.662
C7 -0.088 -0.728 2.429
C8 0.597 -0.794 0.993
P9 1.660 -2.109 0.622
C10 3.003 -1.208 -0.143
C11 1.031 -2.938 -0.725
O12 2.038 -2.837 1.829
C13 -0.084 0.160 -0.058
H14 -1.899 3.524 -3.509
H15 -3.421 3.321 -2.929
H16 -2.485 4.593 -2.282
H17 -2.341 1.816 1.951
H18 -1.404 0.301 3.647
H19 0.511 -1.378 3.121
H20 2.665 -0.503 -0.935
H21 3.341 -0.525 0.604
H22 3.766 -1.849 -0.474
H23 0.709 -2.478 -1.454
H24 1.679 -3.833 -1.044
H25 0.073 -3.468 -0.486
H26 0.361 -0.106 -1.148

Forces:
C1 -0.113 0.142 6.505
C2 4.250 -6.644 8.311
C3 -6.545 10.338 -12.532
C4 -0.174 -1.862 4.539
C5 6.391 -5.784 -3.110
C6 -1.244 2.013 -0.563
C7 4.282 -0.959 -4.602
C8 -6.513 3.857 1.511
P9 1.883 1.662 0.453
C10 -1.062 1.488 -0.232
C11 0.760 -8.788 5.065
O12 0.113 -0.936 0.519
C13 4.368 -5.077 1.710
H14 3.435 -0.166 -4.745
H15 -3.099 -0.780 -0.825
H16 -0.027 0.791 -0.433
H17 -2.931 2.724 0.945
H18 -0.550 -0.141 1.335
H19 -1.383 0.762 -0.247
H20 0.042 -0.867 0.151
H21 0.705 0.244 0.741
H22 1.104 -0.740 -0.500
H23 -2.195 5.352 -7.453
H24 -0.532 1.598 0.419
H25 0.672 0.181 0.622
H26 -1.637 1.595 2.413

CC(=O)N[C@H](CC=O)Cc1ccc(F)cc1

Energy above the relaxed shape: 0.567 eV

Positions:
C1 4.309 -1.156 0.340
C2 2.887 -1.215 0.078
O3 2.242 -2.356 0.363
N4 2.195 -0.235 -0.421
C5 0.749 -0.212 -0.519
C6 0.302 0.604 -1.723
C7 0.759 2.033 -1.750
O8 1.574 2.514 -0.995
C9 0.112 0.253 0.801
C10 -1.385 0.123 0.789
C11 -2.209 1.242 0.685
C12 -3.594 1.117 0.635
C13 -4.140 -0.151 0.689
F14 -5.477 -0.285 0.643
C15 -3.359 -1.287 0.794
C16 -1.978 -1.140 0.844
H17 4.487 -1.133 1.413
H18 4.712 -0.250 -0.108
H19 4.822 -2.024 -0.065
H20 2.667 0.654 -0.428
H21 0.449 -1.247 -0.682
H22 0.667 0.146 -2.647
H23 -0.789 0.601 -1.797
H24 0.309 2.657 -2.542
H25 0.533 -0.371 1.591
H26 0.404 1.285 1.000
H27 -1.766 2.230 0.651
H28 -4.242 1.978 0.560
H29 -3.829 -2.259 0.843
H30 -1.351 -2.018 0.933

Forces:
C1 1.302 0.895 -0.062
C2 -3.919 -7.448 1.801
O3 2.463 4.082 -0.963
N4 0.105 2.364 -0.597
C5 -0.195 -0.318 0.031
C6 0.072 0.027 -0.005
C7 -0.017 0.047 -0.027
O8 0.014 -0.008 0.014
C9 0.130 0.007 0.037
C10 -0.008 -0.020 -0.037
C11 0.027 0.038 -0.006
C12 -0.019 -0.013 0.000
C13 -0.032 0.004 0.003
F14 0.016 0.008 -0.003
C15 0.031 -0.020 0.010
C16 -0.004 -0.007 -0.001
H17 -0.052 0.009 -0.018
H18 0.398 0.053 0.075
H19 -0.183 -0.002 -0.032
H20 -0.218 0.318 -0.248
H21 0.071 0.014 0.031
H22 -0.007 -0.003 -0.014
H23 0.036 -0.021 0.026
H24 0.000 -0.005 0.002
H25 0.002 -0.013 -0.017
H26 -0.019 0.011 0.002
H27 -0.003 -0.016 0.003
H28 0.000 0.006 0.001
H29 0.003 0.013 -0.004
H30 0.007 0.000 -0.002

N#CC[C@](N)(O)Cc1ccc([N+](=O)[O-])cc1

Energy above the relaxed shape: 1.308 eV

Positions:
N1 -2.294 0.781 2.863
C2 -2.197 0.030 2.016
C3 -1.947 -0.915 0.939
C4 -2.038 -0.095 -0.458
N5 -3.432 0.329 -0.590
O6 -1.810 -1.047 -1.593
C7 -1.071 1.017 -0.630
C8 0.383 0.657 -0.410
C9 1.006 0.895 0.885
C10 2.271 0.451 1.091
C11 2.997 -0.217 0.078
N12 4.368 -0.629 0.332
O13 4.881 -1.338 -0.479
O14 4.815 -0.338 1.460
C15 2.381 -0.550 -1.129
C16 1.104 -0.087 -1.321
H17 -2.731 -1.654 0.886
H18 -1.000 -1.304 0.975
H19 -3.690 0.899 0.134
H20 -3.500 0.947 -1.470
H21 -2.630 -1.532 -1.641
H22 -1.323 1.780 0.096
H23 -1.146 1.457 -1.589
H24 0.458 1.442 1.679
H25 2.761 0.716 1.882
H26 2.976 -1.098 -1.905
H27 0.527 -0.349 -2.287

Forces:
N1 -0.398 1.750 1.772
C2 0.641 -1.892 -1.432
C3 -2.102 2.507 -2.213
C4 -1.337 -2.508 -0.858
N5 1.069 -0.424 -4.091
O6 0.230 1.443 1.851
C7 1.695 0.331 1.171
C8 0.478 -0.311 2.558
C9 -2.076 0.319 -1.622
C10 -0.608 -1.283 -4.450
C11 -1.455 0.338 -0.163
N12 -1.223 0.452 2.710
O13 1.343 -0.724 -1.168
O14 0.137 -0.129 -1.311
C15 1.991 -0.258 -0.078
C16 -2.296 -0.429 -2.766
H17 -0.020 -0.306 0.095
H18 2.217 -1.164 0.411
H19 -0.809 1.671 2.390
H20 0.099 -1.344 1.732
H21 -0.398 -0.260 -0.076
H22 -0.128 0.261 0.183
H23 -0.495 0.259 -1.130
H24 0.445 -0.413 -0.651
H25 2.641 1.162 4.704
H26 -0.893 0.564 0.874
H27 1.250 0.391 1.559

COC(=O)NC(=S)NNC(C)=O

Energy above the relaxed shape: 0.294 eV

Positions:
C1 -2.079 1.234 3.564
O2 -2.224 0.184 2.646
C3 -1.324 0.218 1.675
O4 -0.483 1.048 1.527
N5 -1.523 -0.889 0.865
C6 -0.830 -1.174 -0.295
S7 -1.222 -2.545 -1.167
N8 0.153 -0.374 -0.641
N9 0.888 -0.567 -1.786
C10 2.007 0.226 -1.931
C11 2.836 -0.091 -3.155
O12 2.213 1.175 -1.202
H13 -1.143 1.204 4.066
H14 -2.276 2.165 3.080
H15 -2.907 1.057 4.364
H16 -2.276 -1.527 1.074
H17 0.388 0.462 -0.091
H18 0.721 -1.434 -2.255
H19 2.450 -0.996 -3.671
H20 2.828 0.726 -3.817
H21 3.808 -0.260 -2.817

Forces:
C1 -2.627 -0.216 2.281
O2 -0.138 -0.510 -0.051
C3 -0.866 -1.630 -0.503
O4 0.920 0.941 -0.168
N5 0.189 0.542 0.055
C6 -0.143 -1.008 -0.412
S7 -0.095 0.007 -0.009
N8 0.249 0.985 0.439
N9 0.570 0.739 0.482
C10 -0.682 0.098 -0.769
C11 -1.855 -1.522 0.424
O12 0.070 -0.193 0.264
H13 0.832 0.098 0.136
H14 0.152 0.659 -0.171
H15 1.454 0.310 -1.486
H16 0.135 0.128 0.001
H17 0.041 -0.282 -0.301
H18 -0.142 -0.462 -0.100
H19 0.336 0.582 0.261
H20 -0.058 1.038 -0.734
H21 1.656 -0.305 0.362

CO[C@H]1C=CCCC1

Energy above the relaxed shape: 0.362 eV

Positions:
C1 -2.429 0.867 1.374
O2 -1.515 -0.372 1.193
C3 -0.305 0.070 0.725
C4 0.533 -1.162 0.882
C5 1.442 -1.553 -0.014
C6 1.743 -0.791 -1.272
C7 1.115 0.598 -1.254
C8 -0.313 0.542 -0.723
H9 -2.714 1.312 0.417
H10 -3.326 0.528 1.884
H11 -1.936 1.631 1.984
H12 0.102 0.872 1.360
H13 0.351 -1.744 1.776
H14 1.993 -2.469 0.160
H15 2.824 -0.718 -1.405
H16 1.371 -1.359 -2.129
H17 1.132 1.035 -2.252
H18 1.707 1.254 -0.609
H19 -0.790 1.518 -0.807
H20 -0.904 -0.170 -1.305

Forces:
C1 0.790 -1.791 -0.134
O2 -3.623 3.044 0.883
C3 1.496 -0.495 -0.394
C4 0.818 0.028 -0.281
C5 0.003 -0.033 0.059
C6 -0.025 -0.003 0.023
C7 -0.003 0.023 0.017
C8 0.026 0.020 -0.040
H9 0.225 -0.309 0.009
H10 0.145 -0.192 -0.036
H11 0.212 -0.327 -0.068
H12 -0.066 0.027 0.041
H13 -0.015 0.037 -0.010
H14 -0.001 -0.042 -0.030
H15 0.018 0.007 -0.012
H16 -0.004 -0.001 -0.014
H17 0.010 0.001 -0.002
H18 0.000 -0.005 -0.005
H19 0.002 0.021 -0.014
H20 -0.006 -0.005 0.008